Calculated electron affinities of radicals (isolated molecules, 298.15 K, ±0.02 eV)

radical: anion; electron affinity (eV)
CN(C)[CH]C(=O)N(C)C: CN(C)[CH-]C(=O)N(C)C; 1.045
O=C(O)[CH]Nc1cccc(F)c1: O=C(O)[CH-]Nc1cccc(F)c1; 1.617
C#CC1CCC(N)CC1C[O]: C#CC1CCC(N)CC1C[O-]; 2.097
[CH2]C(=O)C=Cc1cccc(OC(C)=O)c1: [CH2-]C(=O)C=Cc1cccc(OC(C)=O)c1; 2.227
[CH2]C(=O)Nc1cccc2cc(C)[nH]c12: [CH2-]C(=O)Nc1cccc2cc(C)[nH]c12; 2.246
[NH]C(=N)CBr: N=C([NH-])CBr; 2.414
[CH2]C(=O)Oc1cccc(C=CC(C)=O)c1: [CH2-]C(=O)Oc1cccc(C=CC(C)=O)c1; 2.463
[CH2]C(=O)Cc1ccc([N+](=O)[O-])s1: [CH2-]C(=O)Cc1ccc([N+](=O)[O-])s1; 2.574
CC(=O)[N]c1cccc2cc(C)[nH]c12: CC(=O)[N-]c1cccc2cc(C)[nH]c12; 2.672
O=C(O)C[N]c1cccc(F)c1: O=C(O)C[N-]c1cccc(F)c1; 2.744
CC(=O)[CH]c1ccc([N+](=O)[O-])s1: CC(=O)[CH-]c1ccc([N+](=O)[O-])s1; 2.868
[C]#CC1CCC(N)CC1CO: [C-]#CC1CCC(N)CC1CO; 3.387